# Geometry (calculated, gas phase, Å, at the energy minimum)

## CS(=O)(=O)/C=C(/C1CCC1)C1CC1, C10H16O2S

29
CS(=O)(=O)/C=C(/C1CCC1)C1CC1
H 2.75 3.20 -1.59
H 0.27 2.57 2.20
C -0.37 -1.24 0.44
H -2.16 2.06 1.74
C -1.23 -3.20 0.23
H 3.26 1.58 -1.00
C -1.44 1.25 1.68
H -1.66 -3.92 -0.46
C 0.14 -2.58 -0.14
H 0.24 -2.53 -1.22
C -0.47 1.30 0.53
H -0.55 2.18 -0.10
C -1.82 -1.78 0.24
O 1.86 1.12 -3.35
C 2.43 2.28 -1.10
O 0.12 2.50 -2.24
C -0.01 1.55 1.95
H -1.82 0.29 2.00
H 1.98 2.50 -0.13
H -0.16 -1.22 1.51
H 1.07 -0.77 -1.79
C 0.71 0.12 -1.30
H -2.57 -1.54 1.00
H 0.59 0.78 2.42
S 1.20 1.57 -2.15
H 1.04 -3.01 0.29
H -2.19 -1.49 -0.74
H -1.21 -3.63 1.23
C -0.01 0.08 -0.17

Rotational constants (GHz): 1.041, 0.481, 0.378

## COC/C=C(/C)C#N, C6H9NO

17
COC/C=C(/C)C#N
C 0.61 -1.16 1.35
H -0.62 -1.22 -2.14
H -1.79 -0.83 2.72
H 1.13 1.61 -0.60
C -1.44 0.02 2.14
C -0.85 -0.19 -0.30
C 1.48 1.18 -1.54
O 0.45 0.48 -2.21
H -2.29 0.57 1.77
H -1.74 0.38 -0.53
H 0.83 -1.24 -1.12
C -0.01 -0.63 -1.46
H 2.33 0.53 -1.35
H -0.87 0.66 2.81
C -0.58 -0.43 0.99
H 1.79 1.99 -2.20
N 1.56 -1.73 1.68

Rotational constants (GHz): 2.990, 1.314, 1.088

## CO[C@H](C=O)CC(F)F, C5H8F2O2

17
CO[C@H](C=O)CC(F)F
H 0.78 1.33 -1.80
H -2.54 0.45 -0.07
H -2.25 1.96 0.83
F 2.40 0.35 -2.38
H -2.14 0.39 1.66
F 0.37 -0.45 -2.58
C 1.18 0.32 -1.79
H 0.17 -0.32 2.47
C 0.12 -1.03 1.62
C -1.95 0.92 0.72
H 1.96 0.34 0.17
O 0.24 -2.22 1.78
H -0.73 -1.01 -0.34
H 1.73 -1.28 -0.52
C -0.06 -0.38 0.26
O -0.57 0.92 0.39
C 1.29 -0.29 -0.42

Rotational constants (GHz): 2.218, 0.972, 0.786

## Cc1ccncc1C#N, C7H6N2

15
Cc1ccncc1C#N
C -0.06 -0.85 -1.20
H 1.26 -0.72 -2.88
H -1.15 -1.23 1.83
N 1.76 0.69 -1.48
N -0.07 1.81 2.81
C 1.00 -0.32 -1.91
C 1.45 1.20 -0.29
H -0.63 -1.67 -1.61
C 0.41 0.73 0.50
C -0.39 -0.34 0.05
H -2.02 -1.68 0.36
H -2.24 -0.09 1.08
C 0.15 1.33 1.78
C -1.52 -0.87 0.87
H 2.06 2.02 0.07

Rotational constants (GHz): 2.929, 1.530, 1.011

## O=Cc1csc(-c2ccccc2)n1, C10H7NOS

20
O=Cc1csc(-c2ccccc2)n1
C 0.14 -0.43 0.64
C -0.64 1.62 -2.40
C 0.06 1.00 -1.38
H 3.94 -0.48 1.50
C -2.02 1.48 -2.49
C 3.31 -1.07 2.18
C 0.90 -1.70 2.57
H -0.11 2.22 -3.12
C -2.70 0.71 -1.56
C 1.87 -1.05 1.86
C -0.62 0.22 -0.44
H 1.13 1.10 -1.29
H 1.02 -2.30 3.45
N 1.44 -0.34 0.77
H -2.56 1.96 -3.29
H -3.77 0.59 -1.63
C -2.00 0.08 -0.53
O 3.77 -1.68 3.12
S -0.62 -1.41 1.86
H -2.54 -0.52 0.19

Rotational constants (GHz): 1.981, 0.382, 0.321

## C[C@H](C=O)N=[N+]=[N-], C3H5N3O

12
C[C@H](C=O)N=[N+]=[N-]
O 1.41 -0.51 2.05
H -1.15 -0.08 1.66
C 1.44 -0.42 0.85
H 2.39 -0.40 0.29
H -0.66 1.42 0.87
N -1.04 0.40 -2.97
N -0.29 0.31 -2.12
C -0.94 0.39 0.70
N 0.60 0.27 -1.27
H -1.85 0.37 0.10
H -0.11 -1.39 -0.18
C 0.18 -0.35 0.01

Rotational constants (GHz): 8.124, 1.481, 1.295